**Computed acidities (gas phase, 298.15 K, machine-learned potential, ±1.9 kJ/mol)**

OCc1cc(O)c[nH]1

{"ion_formed": "OCc1cc(O)c[n-]1", "atom": "N", "deprotonation_enthalpy_kj_per_mol": 1462.6}
{"ion_formed": "[O-]c1c[nH]c(CO)c1", "atom": "O", "deprotonation_enthalpy_kj_per_mol": 1496.3}
{"ion_formed": "[O-]Cc1cc(O)c[nH]1", "atom": "O", "deprotonation_enthalpy_kj_per_mol": 1521.2}

OCc1cc[nH]c1

{"ion_formed": "OCc1cc[n-]c1", "atom": "N", "deprotonation_enthalpy_kj_per_mol": 1470.8}
{"ion_formed": "[O-]Cc1cc[nH]c1", "atom": "O", "deprotonation_enthalpy_kj_per_mol": 1578.7}

OCc1ccns1

{"ion_formed": "[O-]Cc1ccns1", "atom": "O", "deprotonation_enthalpy_kj_per_mol": 1514.2}

OCc1cncn1CO

{"ion_formed": "[O-]Cn1cncc1CO", "atom": "O", "deprotonation_enthalpy_kj_per_mol": 1436.0}

OCc1cncnn1

{"ion_formed": "[O-]Cc1cncnn1", "atom": "O", "deprotonation_enthalpy_kj_per_mol": 1501.0}

OCc1cnncn1

{"ion_formed": "[O-]Cc1cnncn1", "atom": "O", "deprotonation_enthalpy_kj_per_mol": 1495.9}

OCc1conn1

{"ion_formed": "[O-]Cc1conn1", "atom": "O", "deprotonation_enthalpy_kj_per_mol": 1511.7}

OCc1n[nH]nc1S

{"ion_formed": "OCc1n[nH]nc1[S-]", "atom": "S", "deprotonation_enthalpy_kj_per_mol": 1373.8}
{"ion_formed": "OCc1n[n-]nc1S", "atom": "N", "deprotonation_enthalpy_kj_per_mol": 1394.7}

OCc1nc(F)ns1

{"ion_formed": "[O-]Cc1nc(F)ns1", "atom": "O", "deprotonation_enthalpy_kj_per_mol": 1459.1}

OCc1nc[nH]n1

{"ion_formed": "OCc1nc[n-]n1", "atom": "N", "deprotonation_enthalpy_kj_per_mol": 1411.2}
{"ion_formed": "[O-]Cc1nc[nH]n1", "atom": "O", "deprotonation_enthalpy_kj_per_mol": 1578.1}

OCc1ncc(Cl)s1

{"ion_formed": "[O-]Cc1ncc(Cl)s1", "atom": "O", "deprotonation_enthalpy_kj_per_mol": 1490.8}

OCc1nccnn1

{"ion_formed": "[O-]Cc1nccnn1", "atom": "O", "deprotonation_enthalpy_kj_per_mol": 1545.2}